## Conformers of C[S@@](=O)/C=C\C=N\CCO (computed, gas phase, atoms numbered as in the SMILES, hydrogens last, from a machine-learned potential, ±0.4 kJ/mol)

conformer: shape, ΔE (kJ/mol)
1: C1-S2-C4-C5 -160°; C4-C5-C6-N7 -32°; C6-N7-C8-C9 -111°; N7-C8-C9-O10 63°; C8-C9-O10-H21 -78°; hydrogen bond O10-H···O3 1.86 Å, 0.00
2: C1-S2-C4-C5 -123°; C4-C5-C6-N7 177°; C6-N7-C8-C9 129°; N7-C8-C9-O10 58°; C8-C9-O10-H21 -45°; hydrogen bond O10-H···N7 2.29 Å, 1.61
3: C1-S2-C4-C5 -122°; C4-C5-C6-N7 180°; C6-N7-C8-C9 -130°; N7-C8-C9-O10 -58°; C8-C9-O10-H21 46°, 1.63
4: C1-S2-C4-C5 115°; C4-C5-C6-N7 -175°; C6-N7-C8-C9 -129°; N7-C8-C9-O10 -59°; C8-C9-O10-H21 46°, 5.81
5: C1-S2-C4-C5 84°; C4-C5-C6-N7 -166°; C6-N7-C8-C9 -98°; N7-C8-C9-O10 67°; C8-C9-O10-H21 -176°, 10.77